Computed conformers (isolated molecules, atoms numbered as in the SMILES, hydrogens last, ±0.4 kJ/mol)

CP(C)/C=C\[C@@H](O)C(F)F

| conformer | shape | energy above the lowest (kJ/mol) |
| --- | --- | --- |
| 1 | C1-P2-C4-C5 -117°; C4-C5-C6-O7 -33°; C5-C6-O7-H20 46°; C5-C6-C8-F9 -61° | 0.00 |
| 2 | C1-P2-C4-C5 112°; C4-C5-C6-O7 142°; C5-C6-O7-H20 -179°; C5-C6-C8-F9 67° | 1.08 |
| 3 | C1-P2-C4-C5 106°; C4-C5-C6-O7 134°; C5-C6-O7-H20 -55°; C5-C6-C8-F9 -50° | 4.79 |
| 4 | C1-P2-C4-C5 127°; C4-C5-C6-O7 141°; C5-C6-O7-H20 173°; C5-C6-C8-F9 -174° | 5.43 |
| 5 | C1-P2-C4-C5 -94°; C4-C5-C6-O7 9°; C5-C6-O7-H20 -46°; C5-C6-C8-F9 -54° | 6.23 |

CS[N@@]1C[C@@H]1c1ccccc1

| conformer | shape | energy above the lowest (kJ/mol) |
| --- | --- | --- |
| 1 | C1-S2-N3-C4 -162°; C4-C5-C6-C7 135° | 0.00 |
| 2 | C1-S2-N3-C4 98°; C4-C5-C6-C7 129° | 1.68 |